## Conformers, computed (isolated molecules, atoms numbered as in the SMILES, hydrogens last, ±0.1 kcal/mol)

### C=C(/C=C/C1CCC1)Cc1ccccc1

{"conformer": "1", "shape": "C1-C2-C3-C4 -180°; C3-C4-C5-C6 127°; C1-C2-C9-C10 -112°; C2-C9-C10-C11 38°", "delta_e_kcal_per_mol": 0.00}
{"conformer": "2", "shape": "C1-C2-C3-C4 180°; C3-C4-C5-C6 -127°; C1-C2-C9-C10 112°; C2-C9-C10-C11 -43°", "delta_e_kcal_per_mol": 0.01}
{"conformer": "3", "shape": "C1-C2-C3-C4 179°; C3-C4-C5-C6 127°; C1-C2-C9-C10 -1°; C2-C9-C10-C11 91°", "delta_e_kcal_per_mol": 0.22}
{"conformer": "4", "shape": "C1-C2-C3-C4 179°; C3-C4-C5-C6 -46°; C1-C2-C9-C10 -112°; C2-C9-C10-C11 -145°", "delta_e_kcal_per_mol": 2.09}
{"conformer": "5", "shape": "C1-C2-C3-C4 -180°; C3-C4-C5-C6 -53°; C1-C2-C9-C10 0°; C2-C9-C10-C11 -90°", "delta_e_kcal_per_mol": 2.18}

### C=C(/C=C\C1CCC1)Cc1ccccc1

{"conformer": "1", "shape": "C1-C2-C3-C4 -72°; C3-C4-C5-C6 -124°; C1-C2-C9-C10 109°; C2-C9-C10-C11 -77°", "delta_e_kcal_per_mol": 0.00}
{"conformer": "2", "shape": "C1-C2-C3-C4 -51°; C3-C4-C5-C6 116°; C1-C2-C9-C10 116°; C2-C9-C10-C11 -61°", "delta_e_kcal_per_mol": 0.29}
{"conformer": "3", "shape": "C1-C2-C3-C4 -47°; C3-C4-C5-C6 -143°; C1-C2-C9-C10 -117°; C2-C9-C10-C11 -119°", "delta_e_kcal_per_mol": 0.52}
{"conformer": "4", "shape": "C1-C2-C3-C4 179°; C3-C4-C5-C6 -146°; C1-C2-C9-C10 -104°; C2-C9-C10-C11 -163°", "delta_e_kcal_per_mol": 0.65}
{"conformer": "5", "shape": "C1-C2-C3-C4 -178°; C3-C4-C5-C6 -104°; C1-C2-C9-C10 -8°; C2-C9-C10-C11 93°", "delta_e_kcal_per_mol": 1.44}

### COc1ccnnc1[C@H]([C@H]1CC[C@@H]2CCCN[C@@H]2C1)C(F)(F)F

{"conformer": "1", "shape": "C1-O2-C3-C4 2°; N7-C8-C9-C10 39°; C8-C9-C10-C11 148°; C8-C9-C20-F21 -180°; C9 on C10 equatorial; C14 on C13 equatorial; N17 on C18 axial; C12 on C13 axial; C19 on C18 equatorial", "delta_e_kcal_per_mol": 0.00}
{"conformer": "2", "shape": "C1-O2-C3-C4 3°; N7-C8-C9-C10 40°; C8-C9-C10-C11 62°; C8-C9-C20-F21 -159°; C9 on C10 equatorial; C14 on C13 equatorial; N17 on C18 axial; C12 on C13 axial; C19 on C18 equatorial", "delta_e_kcal_per_mol": 0.17}
{"conformer": "3", "shape": "C1-O2-C3-C4 0°; N7-C8-C9-C10 -94°; C8-C9-C10-C11 -50°; C8-C9-C20-F21 -32°; C9 on C10 equatorial; C14 on C13 equatorial; N17 on C18 axial; C12 on C13 axial; C19 on C18 equatorial", "delta_e_kcal_per_mol": 0.58}
{"conformer": "4", "shape": "C1-O2-C3-C4 0°; N7-C8-C9-C10 -94°; C8-C9-C10-C11 -50°; C8-C9-C20-F21 -150°; C9 on C10 equatorial; C14 on C13 equatorial; N17 on C18 axial; C12 on C13 axial; C19 on C18 equatorial", "delta_e_kcal_per_mol": 2.39}
{"conformer": "5", "shape": "C1-O2-C3-C4 -3°; N7-C8-C9-C10 -123°; C8-C9-C10-C11 124°; C8-C9-C20-F21 67°; C9 on C10 equatorial; C14 on C13 equatorial; N17 on C18 axial; C12 on C13 axial; C19 on C18 equatorial", "delta_e_kcal_per_mol": 2.79}